## Conformers, calculated (gas phase, atoms numbered as in the SMILES, hydrogens last, ±0.4 kJ/mol)

### CC(=O)N[C@H]1CC[C@@H](Br)NCO1

| conformer | shape | ΔE (kJ/mol) |
| --- | --- | --- |
| 1 | C1-C2-N4-C5 -12°; C2-N4-C5-C6 166° | 0.0 |
| 2 | C1-C2-N4-C5 -179°; C2-N4-C5-C6 81° | 1.0 |
| 3 | C1-C2-N4-C5 168°; C2-N4-C5-C6 78° | 2.0 |
| 4 | C1-C2-N4-C5 -16°; C2-N4-C5-C6 171° | 5.9 |
| 5 | C1-C2-N4-C5 172°; C2-N4-C5-C6 79° | 6.1 |

### C[S@](=O)C1=C[C@H]([N+](=O)[O-])C1

| conformer | shape | ΔE (kJ/mol) |
| --- | --- | --- |
| 1 | C1-S2-C4-C5 117°; C5-C6-N7-O8 -54° | 0.0 |
| 2 | C1-S2-C4-C5 118°; C5-C6-N7-O8 -1° | 1.0 |
| 3 | C1-S2-C4-C5 -19°; C5-C6-N7-O8 173° | 6.4 |

### C[S@](=O)C1=C[C@@H]([N+](=O)[O-])C1

| conformer | shape | ΔE (kJ/mol) |
| --- | --- | --- |
| 1 | C1-S2-C4-C5 122°; C5-C6-N7-O8 -132° | 0.0 |
| 2 | C1-S2-C4-C5 120°; C5-C6-N7-O8 -176° | 0.1 |
| 3 | C1-S2-C4-C5 -113°; C5-C6-N7-O8 -132° | 0.1 |

### C[Si](C)(C)CC(=O)NCS(C)(=O)=O

| conformer | shape | ΔE (kJ/mol) |
| --- | --- | --- |
| 1 | C1-Si2-C5-C6 77°; Si2-C5-C6-O7 96°; C5-C6-N8-C9 170°; C6-N8-C9-S10 -82°; N8-C9-S10-C11 88° | 0.0 |
| 2 | C1-Si2-C5-C6 -69°; Si2-C5-C6-O7 73°; C5-C6-N8-C9 -179°; C6-N8-C9-S10 97°; N8-C9-S10-C11 -69° | 2.7 |
| 3 | C1-Si2-C5-C6 177°; Si2-C5-C6-O7 78°; C5-C6-N8-C9 -179°; C6-N8-C9-S10 97°; N8-C9-S10-C11 -69° | 2.8 |
| 4 | C1-Si2-C5-C6 177°; Si2-C5-C6-O7 -82°; C5-C6-N8-C9 178°; C6-N8-C9-S10 -96°; N8-C9-S10-C11 68° | 3.0 |
| 5 | C1-Si2-C5-C6 -76°; Si2-C5-C6-O7 50°; C5-C6-N8-C9 179°; C6-N8-C9-S10 -105°; N8-C9-S10-C11 70° | 5.1 |